# Geometry and vibrations, calculated (gas phase, Å, at the energy minimum)

## CC(=O)O/C=C/C=N/F, C5H6FNO2

Harmonic vibrations (cm^-1): 60, 66, 85, 92, 156, 234, 262, 300, 410, 415, 501, 594, 609, 664, 862, 918, 927, 949, 991, 1013, 1072, 1168, 1188, 1247, 1264, 1324, 1360, 1412, 1479, 1486, 1634, 1716, 1832, 3069, 3144, 3157, 3187, 3213, 3220
Zero-point energy: 282.8 kJ/mol
Entropy at 298.15 K (vibrations below 60 cm^-1 counted as 60): 412.1 J/(mol K)
Rotational constants (GHz): 7.906, 0.498, 0.469

15
C5H6FNO2
C -1.728 0.865 -2.551
C -0.576 0.183 -1.888
O 0.297 -0.438 -2.421
O -0.644 0.368 -0.529
C 0.349 -0.201 0.220
C 0.334 -0.063 1.548
C 1.379 -0.660 2.346
N 1.337 -0.512 3.616
F 2.448 -1.175 4.171
H -2.661 0.471 -2.156
H -1.673 0.704 -3.621
H -1.696 1.929 -2.327
H 1.101 -0.740 -0.336
H -0.449 0.491 2.045
H 2.182 -1.222 1.882

## CC(=O)O/C=C\C=N/F, C5H6FNO2

Harmonic vibrations (cm^-1): 40, 57, 87, 102, 144, 226, 260, 341, 419, 577, 590, 602, 649, 741, 813, 875, 932, 935, 978, 1001, 1071, 1072, 1181, 1240, 1252, 1293, 1404, 1416, 1479, 1486, 1649, 1708, 1836, 3068, 3143, 3188, 3198, 3233, 3256
Zero-point energy: 284.3 kJ/mol
Entropy at 298.15 K (vibrations below 60 cm^-1 counted as 60): 408.9 J/(mol K)
Rotational constants (GHz): 5.621, 0.618, 0.559

15
C5H6FNO2
C -1.635 -1.185 1.993
C -0.402 -0.365 1.799
O 0.320 0.060 2.652
O -0.190 -0.149 0.457
C 0.908 0.598 0.119
C 1.187 0.847 -1.164
C 0.363 0.354 -2.247
N 0.530 0.533 -3.504
F 1.686 1.316 -3.716
H -1.523 -2.140 1.484
H -2.488 -0.673 1.552
H -1.797 -1.342 3.053
H 1.499 0.951 0.949
H 2.056 1.439 -1.395
H -0.513 -0.243 -2.031

## CC(=O)O/C=C/C=N\OC(F)(F)F, C6H6F3NO3

Harmonic vibrations (cm^-1): 26, 35, 58, 76, 91, 123, 147, 151, 194, 273, 302, 399, 432, 433, 508, 554, 574, 595, 628, 630, 670, 761, 869, 899, 911, 926, 984, 987, 1014, 1072, 1165, 1175, 1242, 1246, 1260, 1287, 1301, 1328, 1363, 1412, 1479, 1486, 1667, 1712, 1834, 3068, 3144, 3180, 3188, 3214, 3233
Zero-point energy: 330.8 kJ/mol
Entropy at 298.15 K (vibrations below 60 cm^-1 counted as 60): 485.5 J/(mol K)
Rotational constants (GHz): 2.570, 0.227, 0.217

19
C6H6F3NO3
C 1.491 1.623 3.648
C 0.251 1.439 2.836
O -0.857 1.786 3.124
O 0.552 0.786 1.663
C -0.487 0.535 0.815
C -0.266 -0.106 -0.336
C -1.382 -0.365 -1.218
N -1.371 -0.967 -2.348
O -0.045 -1.378 -2.659
C -0.061 -2.022 -3.857
F -0.822 -3.107 -3.839
F 1.188 -2.382 -4.099
F -0.482 -1.246 -4.845
H 1.249 2.159 4.558
H 2.230 2.171 3.068
H 1.914 0.649 3.885
H -1.454 0.885 1.148
H 0.725 -0.432 -0.611
H -2.371 -0.029 -0.932

## CC(=O)O/C=C\C=N/OC(F)(F)F, C6H6F3NO3

Harmonic vibrations (cm^-1): 26, 35, 52, 66, 88, 121, 137, 144, 197, 273, 352, 413, 436, 437, 535, 580, 601, 609, 633, 634, 681, 767, 813, 898, 931, 936, 979, 985, 1001, 1069, 1072, 1178, 1232, 1247, 1250, 1279, 1293, 1339, 1407, 1420, 1479, 1486, 1656, 1707, 1836, 3068, 3142, 3188, 3203, 3230, 3250
Zero-point energy: 331.3 kJ/mol
Entropy at 298.15 K (vibrations below 60 cm^-1 counted as 60): 485.1 J/(mol K)
Rotational constants (GHz): 2.864, 0.233, 0.224

19
C6H6F3NO3
C -0.867 3.812 0.977
C -0.485 2.568 1.710
O -0.338 2.445 2.891
O -0.315 1.534 0.820
C 0.046 0.321 1.343
C 0.238 -0.731 0.541
C 0.075 -0.653 -0.896
N 0.231 -1.593 -1.753
O 0.609 -2.793 -1.090
C 0.761 -3.773 -2.021
F 1.106 -4.863 -1.356
F -0.358 -4.017 -2.689
F 1.709 -3.492 -2.903
H -0.086 4.068 0.263
H -1.006 4.619 1.687
H -1.783 3.638 0.417
H 0.157 0.295 2.416
H 0.522 -1.668 0.990
H -0.215 0.285 -1.348

## CC(=O)O/C=C\C=N\OC(F)(F)F, C6H6F3NO3

Harmonic vibrations (cm^-1): 25, 34, 54, 72, 85, 132, 137, 171, 211, 250, 313, 395, 417, 439, 496, 521, 594, 614, 627, 635, 684, 726, 805, 898, 936, 960, 990, 1000, 1008, 1072, 1078, 1186, 1239, 1246, 1247, 1272, 1292, 1340, 1410, 1435, 1479, 1487, 1642, 1710, 1835, 3067, 3142, 3164, 3188, 3221, 3243
Zero-point energy: 330.3 kJ/mol
Entropy at 298.15 K (vibrations below 60 cm^-1 counted as 60): 485.8 J/(mol K)
Rotational constants (GHz): 2.433, 0.231, 0.220

19
C6H6F3NO3
C 1.123 -1.597 3.301
C -0.266 -1.402 2.785
O -1.285 -1.719 3.325
O -0.224 -0.788 1.557
C -1.427 -0.546 0.943
C -1.459 0.049 -0.253
C -0.268 0.468 -0.957
N -0.403 1.027 -2.100
O 0.885 1.350 -2.600
C 0.748 1.948 -3.815
F 1.972 2.224 -4.231
F 0.053 3.074 -3.750
F 0.161 1.159 -4.704
H 1.686 -2.212 2.603
H 1.623 -0.633 3.372
H 1.083 -2.072 4.274
H -2.300 -0.866 1.489
H -2.416 0.227 -0.717
H 0.713 0.310 -0.523

## CC(=O)O/C=C/C=N/S, C5H7NO2S

Harmonic vibrations (cm^-1): 54, 62, 74, 85, 145, 206, 212, 273, 292, 361, 381, 482, 538, 595, 656, 781, 856, 918, 951, 984, 1012, 1022, 1072, 1162, 1190, 1251, 1275, 1320, 1391, 1412, 1480, 1486, 1626, 1701, 1826, 2722, 3050, 3068, 3143, 3187, 3206, 3220
Zero-point energy: 303.4 kJ/mol
Entropy at 298.15 K (vibrations below 60 cm^-1 counted as 60): 431.1 J/(mol K)
Rotational constants (GHz): 7.652, 0.374, 0.358

16
C5H7NO2S
C -0.769 0.550 -3.471
C 0.161 0.610 -2.302
O 1.287 1.018 -2.306
O -0.459 0.120 -1.184
C 0.272 0.109 -0.024
C -0.276 -0.364 1.097
C 0.476 -0.384 2.332
N -0.065 -0.841 3.403
S 0.908 -0.814 4.793
H -1.665 1.128 -3.254
H -1.074 -0.480 -3.641
H -0.269 0.945 -4.347
H 1.276 0.499 -0.104
H -1.289 -0.742 1.111
H 1.499 -0.000 2.305
H -0.014 -1.353 5.593